Electron affinities of radicals (calculated, gas phase, 298.15 K, machine-learned potential, ±1.8 kJ/mol)

radical,anion,electron affinity (kJ/mol)
CC(O)C[CH]C=O,CC(O)C[CH-]C=O,221.5
C=C=C[CH]C(C)=O,C=C=C[CH-]C(C)=O,177.1
[CH2]C(=O)CC=C=C,C=C=CCC([CH2-])=O,197.1
[NH]c1ccc(Cl)nc1,[NH-]c1ccc(Cl)nc1,206.6
[NH]C(=O)CO,[NH-]C(=O)CO,315.4
NC(=O)[CH]O,NC(=O)[CH-]O,99.1
NC(=O)C[O],NC(=O)C[O-],243.6
[O]C=CF,[O-]C=CF,175.3
CCOc1nnsc1[S],CCOc1nnsc1[S-],269.7